## Bond strengths of C=CC=CC(=O)[N+](=O)[O-] (computed, gas phase, 298.15 K, some bonds left out, ±0.5 kcal/mol)

bond: radicals formed; bond dissociation enthalpy (kcal/mol)
- C-N: C=CC=C[C]=O + O=[N+][O-]; 50.8
- C-H: C=[C]C=CC(=O)[N+](=O)[O-] + [H]; 96.9
- C-H: C=C[C]=CC(=O)[N+](=O)[O-] + [H]; 104.4
- C-H: [CH]=CC=CC(=O)[N+](=O)[O-] + [H]; 112.3
- C-H: C=CC=[C]C(=O)[N+](=O)[O-] + [H]; 114.0
- C-C: [CH]=C + [CH]=CC(=O)[N+](=O)[O-]; 119.8